## Conformers, calculated (gas phase, atoms numbered as in the SMILES, hydrogens last, ±0.1 kcal/mol)

### NNc1ccsc1S(N)(=O)=O

conformer: shape | relative energy (kcal/mol)
- 1: H12-N1-N2-C3 -146°; N1-N2-C3-C4 24°; S6-C7-S8-N9 89°; C7-S8-N9-H17 -113°; hydrogen bond N2-H···O11 2.06 Å | 0.00
- 2: H12-N1-N2-C3 141°; N1-N2-C3-C4 -27°; S6-C7-S8-N9 72°; C7-S8-N9-H17 -70°; hydrogen bond N2-H···O11 2.01 Å | 0.57
- 3: H12-N1-N2-C3 -143°; N1-N2-C3-C4 25°; S6-C7-S8-N9 -48°; C7-S8-N9-H17 147°; hydrogen bond N2-H···O10 2.01 Å | 0.66
- 4: H12-N1-N2-C3 37°; N1-N2-C3-C4 -158°; S6-C7-S8-N9 -9°; C7-S8-N9-H17 124° | 2.57
- 5: H12-N1-N2-C3 37°; N1-N2-C3-C4 -159°; S6-C7-S8-N9 -8°; C7-S8-N9-H17 -66° | 3.42

### NNc1cnc([C@@H](F)Cc2nncn2C(F)(F)F)cn1

- 1: H21-N1-N2-C3 -82°; N1-N2-C3-C4 -166°; N5-C6-C7-F8 -82°; C6-C7-C9-C10 66°; C7-C9-C10-N11 22° | 0.00
- 2: H21-N1-N2-C3 85°; N1-N2-C3-C4 168°; N5-C6-C7-F8 -75°; C6-C7-C9-C10 66°; C7-C9-C10-N11 23° | 0.05
- 3: H21-N1-N2-C3 28°; N1-N2-C3-C4 -167°; N5-C6-C7-F8 -179°; C6-C7-C9-C10 176°; C7-C9-C10-N11 -65° | 0.98
- 4: H21-N1-N2-C3 -30°; N1-N2-C3-C4 167°; N5-C6-C7-F8 176°; C6-C7-C9-C10 177°; C7-C9-C10-N11 -94° | 1.31

### NNc1cnc(CO)nc1B(O)O

- 1: H14-N1-N2-C3 40°; N1-N2-C3-C4 22°; N5-C6-C7-O8 -1°; C6-C7-O8-H20 1°; N9-C10-B11-O12 2°; hydrogen bond N2-H···O13 2.07 Å; hydrogen bond O8-H···N5 2.02 Å; hydrogen bond O12-H···N9 2.20 Å | 0.00
- 2: H14-N1-N2-C3 99°; N1-N2-C3-C4 26°; N5-C6-C7-O8 179°; C6-C7-O8-H20 1°; N9-C10-B11-O12 2°; hydrogen bond N2-H···O13 2.04 Å; hydrogen bond O8-H···N9 2.05 Å; hydrogen bond O12-H···N9 2.27 Å | 0.44
- 3: H14-N1-N2-C3 -143°; N1-N2-C3-C4 24°; N5-C6-C7-O8 94°; C6-C7-O8-H20 -174°; N9-C10-B11-O12 -176°; hydrogen bond N2-H···O12 2.07 Å; hydrogen bond O13-H···N9 2.18 Å | 4.05
- 4: H14-N1-N2-C3 -80°; N1-N2-C3-C4 21°; N5-C6-C7-O8 1°; C6-C7-O8-H20 -1°; N9-C10-B11-O12 -166°; hydrogen bond N2-H···O12 2.02 Å; hydrogen bond O8-H···N5 2.02 Å | 9.17

### NNc1cnc[nH]1

- 1: H8-N1-N2-C3 157°; N1-N2-C3-C4 139° | 0.00
- 2: H8-N1-N2-C3 -28°; N1-N2-C3-C4 89° | 0.26
- 3: H8-N1-N2-C3 -82°; N1-N2-C3-C4 9° | 0.82
- 4: H8-N1-N2-C3 88°; N1-N2-C3-C4 0° | 2.73